**Calculated acidities (gas phase, 298.15 K, machine-learned potential, ±0.5 kcal/mol)**

C=C(C)CC(=O)ON=CS

ion formed,atom,deprotonation enthalpy (kcal/mol)
C=C(C)CC(=O)ON=C[S-],S,326.1
C=C(C)[CH-]C(=O)ON=CS,C,349.2

C=CC=NOC(=O)CC(=O)O

ion formed,atom,deprotonation enthalpy (kcal/mol)
C=CC=NOC(=O)[CH-]C(=O)O,C,331.3
C=CC=NOC(=O)CC(=O)[O-],O,332.5

C=CCC(=O)ON=Cc1ccc(N)cc1

ion formed,atom,deprotonation enthalpy (kcal/mol)
C=CCC(=O)ON=Cc1ccc([NH-])cc1,N,347.0
C=C[CH-]C(=O)ON=Cc1ccc(N)cc1,C,351.6

C=CCCC(=O)ON=C

ion formed,atom,deprotonation enthalpy (kcal/mol)
C=CC[CH-]C(=O)ON=C,C,363.1